Computed positions (Å) and forces (eV/Å, ±0.009), distorted molecules. Atoms in the order of the SMILES, hydrogens last

C=NCc1ccc([N+](=O)[O-])cc1

Energy above the relaxed shape: 3.266 eV

20
positions, forces
C -3.133 -0.134 -2.167 1.758 -0.327 1.619
N -2.239 0.641 -1.491 -6.397 -2.687 -3.270
C -0.975 0.330 -1.878 4.300 -2.151 -0.498
C -0.140 0.149 -0.700 3.735 0.482 7.340
C -0.397 0.811 0.640 -2.141 1.170 -4.183
C 0.488 0.672 1.722 -4.249 2.761 -0.725
C 1.570 -0.112 1.668 -1.649 2.696 4.071
N 2.266 -0.168 2.945 -1.499 1.872 -0.456
O 3.183 -0.921 2.796 2.396 -1.018 2.552
O 1.879 0.569 3.922 1.761 -2.479 -2.017
C 1.887 -0.740 0.577 -0.626 -1.432 -3.277
C 1.062 -0.660 -0.524 -2.317 0.387 -3.917
H -2.859 -1.168 -2.771 -0.245 2.917 1.280
H -4.214 0.000 -2.008 0.621 0.216 0.015
H -0.567 1.139 -2.466 0.221 0.235 -0.410
H -0.705 -0.669 -2.368 -1.307 1.092 -0.518
H -1.383 1.565 0.480 2.877 -2.038 1.486
H 0.247 1.275 2.600 0.287 -0.510 -0.203
H 2.641 -1.414 0.499 2.293 -1.615 0.035
H 1.307 -1.258 -1.444 0.184 0.433 1.077

COc1ccc([C@H]2CC[C@@H](Br)C2)cc1

Energy above the relaxed shape: 2.337 eV

29
positions, forces
C -4.977 -0.562 -0.540 -4.945 1.210 -2.442
O -4.333 -1.236 0.340 9.695 -0.134 2.327
C -2.692 -0.638 0.056 -1.415 -1.450 1.273
C -2.354 0.317 -0.893 -0.961 -0.325 0.153
C -1.019 0.708 -1.025 0.017 -0.038 0.023
C -0.017 0.166 -0.235 -0.036 -0.095 0.114
C 1.416 0.602 -0.385 0.027 -0.013 -0.017
C 1.989 1.315 0.855 -0.008 0.015 0.012
C 3.492 1.083 0.743 0.009 0.024 -0.022
C 3.585 -0.368 0.298 0.015 -0.012 0.010
Br 3.388 -1.545 1.862 -0.007 0.001 -0.006
C 2.414 -0.558 -0.670 -0.022 -0.020 -0.008
C -0.382 -0.794 0.718 0.197 0.087 -0.063
C -1.696 -1.193 0.865 -0.968 -0.184 -0.022
H -5.068 0.517 -0.401 0.174 0.217 0.114
H -4.794 -0.776 -1.595 0.241 -0.087 -0.157
H -5.895 -1.046 -0.226 -1.910 0.799 -1.300
H -3.102 0.763 -1.531 -0.028 0.019 -0.030
H -0.765 1.451 -1.771 -0.048 -0.004 -0.002
H 1.463 1.301 -1.223 -0.005 0.005 -0.008
H 1.717 2.369 0.882 -0.005 -0.001 0.004
H 1.610 0.846 1.763 -0.001 -0.003 0.009
H 4.050 1.289 1.654 -0.013 -0.004 -0.005
H 3.905 1.703 -0.060 -0.008 -0.009 0.013
H 4.548 -0.652 -0.112 -0.022 0.010 0.003
H 2.785 -0.493 -1.694 -0.007 0.004 0.010
H 1.950 -1.534 -0.556 0.007 0.001 -0.009
H 0.379 -1.239 1.350 -0.026 -0.004 0.001
H -1.978 -1.935 1.597 0.054 -0.008 0.024

C=C[C@H](Cc1ccccc1)N/C=C/C(N)=O

Energy above the relaxed shape: 0.295 eV

32
positions, forces
C -1.446 -0.645 -3.040 0.003 -0.002 0.002
C -0.315 -0.246 -2.463 0.009 -0.004 -0.030
C -0.212 0.177 -1.025 -0.009 -0.314 0.113
C -0.114 1.708 -0.951 0.031 -0.020 0.017
C 0.033 2.218 0.456 -0.031 0.010 0.017
C 1.240 2.749 0.906 0.021 0.007 0.004
C 1.382 3.185 2.221 0.021 0.012 0.001
C 0.313 3.095 3.103 -0.009 -0.009 0.007
C -0.898 2.568 2.663 -0.023 -0.001 0.008
C -1.036 2.134 1.352 -0.005 -0.009 -0.022
N 0.954 -0.401 -0.386 0.956 -0.965 0.850
C 1.063 -1.733 0.039 -5.589 1.227 -4.204
C 0.145 -2.692 -0.373 1.747 0.637 1.100
C 0.402 -4.048 0.134 -0.160 -0.057 -0.115
N -0.492 -4.997 -0.295 0.003 -0.071 0.016
O 1.308 -4.337 0.900 0.015 -0.013 0.012
H -1.488 -0.892 -4.091 0.002 0.002 0.009
H -2.363 -0.735 -2.470 -0.003 0.001 -0.003
H 0.601 -0.170 -3.039 -0.009 -0.002 0.012
H -1.119 -0.146 -0.496 -0.027 0.001 -0.008
H -1.014 2.115 -1.413 0.002 -0.014 -0.002
H 0.736 2.031 -1.555 0.010 0.005 -0.003
H 2.074 2.831 0.219 -0.003 -0.003 -0.001
H 2.325 3.596 2.553 -0.004 -0.003 -0.005
H 0.419 3.432 4.123 0.005 0.002 0.001
H -1.736 2.498 3.343 0.010 0.002 -0.003
H -1.982 1.727 1.017 0.009 0.005 0.006
H 1.463 0.224 0.217 -0.030 0.198 -0.062
H 1.824 -1.981 0.630 2.938 -0.847 2.254
H -0.699 -2.517 -1.023 0.128 0.223 0.030
H -1.059 -4.816 -1.102 0.005 -0.005 0.006
H -0.249 -5.952 -0.101 -0.014 0.005 -0.005

NC(=O)C[SiH2]CCO

Energy above the relaxed shape: 1.214 eV

19
positions, forces
N 2.826 0.053 -0.468 0.196 1.197 -0.132
C 1.647 -0.180 0.280 4.625 -1.387 -2.197
O 1.377 -1.336 0.517 -1.080 -0.806 0.473
C 0.955 0.982 0.671 -2.743 -0.057 3.456
Si -0.556 1.254 -0.347 -1.943 -0.522 -0.628
C -1.420 -0.413 -0.879 2.827 2.883 0.411
C -2.065 -1.036 0.230 -0.640 -3.652 0.682
O -1.371 -1.094 1.425 4.159 -0.635 0.384
H 3.144 1.060 -0.654 -0.581 -2.621 0.357
H 3.414 -0.770 -0.750 -1.057 1.540 0.480
H 1.526 1.842 0.742 1.322 1.612 -0.243
H 0.630 0.774 1.763 0.092 0.340 -1.731
H -0.195 1.942 -1.584 0.289 0.212 -0.253
H -1.529 2.148 0.360 0.312 -0.256 -0.042
H -2.057 -0.213 -1.669 -1.509 0.490 -1.551
H -0.653 -1.023 -1.271 1.044 -0.808 -0.492
H -2.906 -0.536 0.536 -2.536 0.990 0.048
H -2.287 -2.098 -0.063 -0.488 0.726 0.161
H -0.410 -1.416 1.191 -2.287 0.756 0.816

C#C[C@H](N)C(=O)NCC(C)=O

Energy above the relaxed shape: 8.177 eV

21
positions, forces
C -2.205 -2.428 -0.632 0.094 -0.997 -1.074
C -1.655 -2.189 0.481 -7.547 -5.511 -17.201
C -1.278 -1.675 1.516 8.575 4.760 11.925
N -2.187 -1.501 2.580 -6.240 -6.085 -8.387
C -0.177 -0.448 1.409 -2.374 0.692 -6.189
O -0.110 0.392 2.234 0.767 0.746 2.765
N 0.302 -0.084 0.048 -2.368 -3.151 3.209
C 0.963 1.161 0.013 6.285 -7.664 -6.636
C 1.403 1.253 -1.704 -4.475 -6.719 -0.762
C 2.152 2.426 -2.102 0.527 0.007 8.461
O 0.997 0.203 -2.529 2.611 6.362 4.639
H -2.661 -2.839 -1.808 1.824 1.481 4.633
H -0.538 -2.407 1.820 0.619 -0.673 1.105
H -1.837 -0.988 3.158 5.228 7.313 8.845
H -2.920 -0.952 2.139 -0.488 -0.162 0.470
H -0.029 -0.586 -0.791 0.512 0.549 0.724
H 0.368 1.878 0.155 -3.593 6.248 2.134
H 1.977 0.847 0.337 -0.475 2.078 0.952
H 2.336 2.259 -3.011 2.028 -0.160 -7.271
H 3.107 2.314 -1.353 -1.948 0.799 -2.054
H 1.558 3.298 -1.818 0.437 0.090 -0.287

CC#C/C=C\Cc1ccc(C)cc1

Energy above the relaxed shape: 2.323 eV

27
positions, forces
C -0.934 3.611 3.204 2.370 4.170 -3.666
C -1.119 3.179 1.760 1.843 2.552 11.045
C -1.326 3.019 0.659 -1.670 -2.372 -10.292
C -1.486 2.643 -0.726 -0.555 -3.337 -0.434
C -1.677 1.331 -1.227 -0.103 3.089 4.558
C -1.844 0.167 -0.301 4.966 -0.293 0.171
C -0.548 -0.805 -0.471 0.106 3.180 1.388
C 0.758 -0.337 -0.112 -4.792 3.718 0.886
C 1.761 -1.140 -0.274 7.501 -2.186 0.500
C 1.714 -2.450 -0.826 -0.735 1.229 0.206
C 2.938 -3.304 -0.980 -0.591 -0.996 -0.216
C 0.431 -2.831 -1.191 3.889 -3.622 -0.603
C -0.614 -2.062 -0.949 -5.365 0.739 -1.520
H -1.193 2.881 3.817 -1.692 -2.982 2.859
H -1.464 4.618 3.372 0.628 -1.787 -0.091
H 0.178 3.791 3.437 -1.521 -0.129 -0.622
H -1.509 3.385 -1.470 0.255 1.083 -0.590
H -1.780 1.213 -2.242 -0.158 -0.334 -2.138
H -2.585 -0.490 -0.500 -2.881 -1.558 -0.958
H -1.879 0.412 0.758 -0.061 0.468 -0.156
H 0.842 0.715 0.310 0.079 -1.518 -0.592
H 2.853 -0.783 0.084 -2.493 -0.709 -0.887
H 2.734 -4.196 -1.625 -0.014 0.673 0.648
H 3.252 -3.668 0.012 0.137 0.161 -0.466
H 3.740 -2.777 -1.477 0.288 0.274 0.172
H 0.369 -3.842 -1.623 -0.459 0.578 0.088
H -1.621 -2.352 -1.366 1.025 -0.094 0.710